Bond strengths (computed, isolated molecules, 298.15 K, some bonds left out, ±2 kJ/mol):

CC(=O)CC(=O)N(C)CC(N)=O:

bond: radicals formed, bond dissociation enthalpy (kJ/mol)
C-C: [CH3] (methyl radical) + CN(CC(N)=O)C(=O)C[C]=O, 362
C-C: C[C]=O (acetyl radical) + [CH2]C(=O)N(C)CC(N)=O, 336
C-C: [CH2]C(C)=O + CN([C]=O)CC(N)=O, 344
C-N: CC(=O)C[C]=O + C[N]CC(N)=O, 385
C-N: CC(=O)CC(=O)[N]CC(N)=O + [CH3] (methyl radical), 379
C-N: C[N]C(=O)CC(C)=O + [CH2]C(N)=O, 377
C-C: [CH2]N(C)C(=O)CC(C)=O + N[C]=O, 345
C-N: CC(=O)CC(=O)N(C)C[C]=O + [NH2] (amino radical), 423
C-H: [CH2]C(=O)CC(=O)N(C)CC(N)=O + [H] (hydrogen atom), 403
C-H: CC(=O)[CH]C(=O)N(C)CC(N)=O + [H] (hydrogen atom), 390
C-H: [CH2]N(CC(N)=O)C(=O)CC(C)=O + [H] (hydrogen atom), 391
C-H: CC(=O)CC(=O)N(C)[CH]C(N)=O + [H] (hydrogen atom), 398
N-H: CC(=O)CC(=O)N(C)CC([NH])=O + [H] (hydrogen atom), 476

ClC1COC(Cc2ccccc2)C1:

C-Cl: [Cl] (chlorine atom) + [CH]1COC(Cc2ccccc2)C1, 349
C-C: ClC1C[CH]OC1 + [CH2]c1ccccc1 (benzyl radical), 315
C-C: [CH2]C1CC(Cl)CO1 + [c]1ccccc1 (phenyl radical), 438
C-H: Cl[C]1COC(Cc2ccccc2)C1 + [H] (hydrogen atom), 406
C-H: ClC1[CH]OC(Cc2ccccc2)C1 + [H] (hydrogen atom), 380
C-H: ClC1CO[C](Cc2ccccc2)C1 + [H] (hydrogen atom), 392
C-H: ClC1COC([CH]c2ccccc2)C1 + [H] (hydrogen atom), 382
C-H: ClC1COC(Cc2[c]cccc2)C1 + [H] (hydrogen atom), 469
C-H: ClC1COC(Cc2c[c]ccc2)C1 + [H] (hydrogen atom), 470
C-H: ClC1COC(Cc2cc[c]cc2)C1 + [H] (hydrogen atom), 472
C-H: ClC1[CH]C(Cc2ccccc2)OC1 + [H] (hydrogen atom), 410

CC(C)C1CCC(=O)C(O)C1:

C-C: [CH3] (methyl radical) + C[CH]C1CCC(=O)C(O)C1, 365
C-C: C[CH]C (isopropyl radical) + O=C1CC[CH]CC1O, 359
C-O: CC(C)C1C[CH]C(=O)CC1 + [OH] (hydroxyl radical), 376
C-H: [CH2]C(C)C1CCC(=O)C(O)C1 + [H] (hydrogen atom), 424
C-H: C[C](C)C1CCC(=O)C(O)C1 + [H] (hydrogen atom), 404
C-H: CC(C)[C]1CCC(=O)C(O)C1 + [H] (hydrogen atom), 406
C-H: CC(C)C1[CH]CC(=O)C(O)C1 + [H] (hydrogen atom), 413
C-H: CC(C)C1C[CH]C(=O)C(O)C1 + [H] (hydrogen atom), 385
C-H: CC(C)C1CCC(=O)[C](O)C1 + [H] (hydrogen atom), 327
O-H: CC(C)C1CCC(=O)C([O])C1 + [H] (hydrogen atom), 451
C-H: CC(C)C1[CH]C(O)C(=O)CC1 + [H] (hydrogen atom), 415

O=C(O)c1cccc2cc(S)[nH]c12:

C-S: O=C(O)c1cccc2c[c][nH]c12 + [SH] (sulfanyl radical), 395
O-H: [O]C(=O)c1cccc2cc(S)[nH]c12 + [H] (hydrogen atom), 466
C-H: O=C(O)c1[c]ccc2cc(S)[nH]c12 + [H] (hydrogen atom), 478
C-H: O=C(O)c1c[c]cc2cc(S)[nH]c12 + [H] (hydrogen atom), 475
C-H: O=C(O)c1cc[c]c2cc(S)[nH]c12 + [H] (hydrogen atom), 473
C-H: O=C(O)c1cccc2[c]c(S)[nH]c12 + [H] (hydrogen atom), 505
S-H: O=C(O)c1cccc2cc([S])[nH]c12 + [H] (hydrogen atom), 307
N-H: O=C(O)c1cccc2c1[N]C(S)=C2 + [H] (hydrogen atom), 406

O=Cc1c(Oc2ccc3c[nH]nc3n2)ccnc1CO:

C-C: [CH]=O (formyl radical) + OCc1[c]c(Oc2ccc3c[nH]nc3n2)ccn1, 403
C-O: O=Cc1[c]ccnc1CO + [O]c1ccc2c[nH]nc2n1, 365
C-O: [O]c1ccnc(CO)c1C=O + [c]1ccc2c[nH]nc2n1, 372
C-C: O=Cc1[c]nccc1Oc1ccc2c[nH]nc2n1 + [CH2]O, 406
C-O: [CH2]c1nccc(Oc2ccc3c[nH]nc3n2)c1C=O + [OH] (hydroxyl radical), 355
C-H: O=[C]c1c(Oc2ccc3c[nH]nc3n2)ccnc1CO + [H] (hydrogen atom), 377
C-H: O=Cc1c(Oc2[c]cc3c[nH]nc3n2)ccnc1CO + [H] (hydrogen atom), 484
C-H: O=Cc1c(Oc2c[c]c3c[nH]nc3n2)ccnc1CO + [H] (hydrogen atom), 471
C-H: O=Cc1c(Oc2ccc3[c][nH]nc3n2)ccnc1CO + [H] (hydrogen atom), 500
N-H: O=Cc1c(Oc2ccc3c(n2)=N[N]C=3)ccnc1CO + [H] (hydrogen atom), 418
C-H: O=Cc1c(Oc2ccc3c[nH]nc3n2)[c]cnc1CO + [H] (hydrogen atom), 477
C-H: O=Cc1c(Oc2ccc3c[nH]nc3n2)c[c]nc1CO + [H] (hydrogen atom), 453
C-H: O=Cc1c(Oc2ccc3c[nH]nc3n2)ccnc1[CH]O + [H] (hydrogen atom), 324
O-H: [O]Cc1nccc(Oc2ccc3c[nH]nc3n2)c1C=O + [H] (hydrogen atom), 455

C#Cc1ccc(NC(C)=O)nn1:

C-C: [C]#C + CC(=O)Nc1cc[c]nn1, 566
C-N: C#Cc1cc[c]nn1 + CC([NH])=O, 472
C-N: C#Cc1ccc([NH])nn1 + C[C]=O (acetyl radical), 366
C-C: C#Cc1ccc(N[C]=O)nn1 + [CH3] (methyl radical), 375
C-H: [C]#Cc1ccc(NC(C)=O)nn1 + [H] (hydrogen atom), 554
C-H: C#Cc1[c]cc(NC(C)=O)nn1 + [H] (hydrogen atom), 471
C-H: C#Cc1c[c]c(NC(C)=O)nn1 + [H] (hydrogen atom), 473
N-H: C#Cc1ccc([N]C(C)=O)nn1 + [H] (hydrogen atom), 442
C-H: C#Cc1ccc(NC([CH2])=O)nn1 + [H] (hydrogen atom), 410

COc1ccc(CNC(=O)CN)cc1:

C-O: [CH3] (methyl radical) + NCC(=O)NCc1ccc([O])cc1, 268
C-O: C[O] (methoxy radical) + NCC(=O)NCc1cc[c]cc1, 425
C-C: COc1cc[c]cc1 + [CH2]NC(=O)CN, 404
C-N: [CH2]c1ccc(OC)cc1 + [NH]C(=O)CN, 355
C-N: COc1ccc(C[NH])cc1 + NC[C]=O, 412
C-C: COc1ccc(CN[C]=O)cc1 + [CH2]N, 345
C-N: [CH2]C(=O)NCc1ccc(OC)cc1 + [NH2] (amino radical), 353
C-H: [CH2]Oc1ccc(CNC(=O)CN)cc1 + [H] (hydrogen atom), 408
C-H: COc1[c]cc(CNC(=O)CN)cc1 + [H] (hydrogen atom), 470
C-H: COc1c[c]c(CNC(=O)CN)cc1 + [H] (hydrogen atom), 469
C-H: COc1ccc([CH]NC(=O)CN)cc1 + [H] (hydrogen atom), 343
N-H: COc1ccc(C[N]C(=O)CN)cc1 + [H] (hydrogen atom), 457
C-H: COc1ccc(CNC(=O)[CH]N)cc1 + [H] (hydrogen atom), 365
N-H: COc1ccc(CNC(=O)C[NH])cc1 + [H] (hydrogen atom), 417

N#CCNC(=O)c1cccc([N+](=O)[O-])c1:

C-C: [C]#N + [CH2]NC(=O)c1cccc([N+](=O)[O-])c1, 456
C-N: [CH2]C#N + [NH]C(=O)c1cccc([N+](=O)[O-])c1, 351
C-N: N#CC[NH] + O=[C]c1cccc([N+](=O)[O-])c1, 405
C-C: N#CCN[C]=O + O=[N+]([O-])c1c[c]ccc1, 427
C-H: N#C[CH]NC(=O)c1cccc([N+](=O)[O-])c1 + [H] (hydrogen atom), 355
N-H: N#CC[N]C(=O)c1cccc([N+](=O)[O-])c1 + [H] (hydrogen atom), 451
C-H: N#CCNC(=O)c1[c]ccc([N+](=O)[O-])c1 + [H] (hydrogen atom), 470
C-H: N#CCNC(=O)c1c[c]cc([N+](=O)[O-])c1 + [H] (hydrogen atom), 477
C-H: N#CCNC(=O)c1cc[c]c([N+](=O)[O-])c1 + [H] (hydrogen atom), 485
C-H: N#CCNC(=O)c1[c]c([N+](=O)[O-])ccc1 + [H] (hydrogen atom), 476
C-N: N#CCNC(=O)c1c[c]ccc1 + O=[N+][O-], 304